Reaction enthalpies from bond strengths, calculated (isolated molecules, 298.15 K, bond dissociation enthalpies in kcal/mol, from a machine-learned potential, ±0.7 kcal/mol)

COC(=O)c1cccc2ccc(C(C)C)cc12 + S → COC(=O)S + CC(C)c1ccc2ccccc2c1; broken C-C in COC(=O)c1cccc2ccc(C(C)C)cc12 105.5, S-H in S 90.9; formed C-S in COC(=O)S 79.3, C-H in CC(C)c1ccc2ccccc2c1 113.0; ΔH 196.4 - 192.3 = 4.1 kcal/mol

COC(=O)c1cccc2ccc(C(F)(F)F)cc12 + ClCl → Cl + COC(=O)c1cccc2ccc(C(F)(F)F)c(Cl)c12; broken H-C in COC(=O)c1cccc2ccc(C(F)(F)F)cc12 113.7, Cl-Cl in ClCl 57.8; formed H-Cl in Cl 103.0, C-Cl in COC(=O)c1cccc2ccc(C(F)(F)F)c(Cl)c12 87.4; ΔH 171.5 - 190.4 = -18.9 kcal/mol